**Heats of reaction, computed (isolated molecules, 298.15 K, ±0.04 eV)**

reaction	type	ΔH (eV)	ΔG (eV)
CN(C)c1ccc2ccc(C#N)nc2c1 + water (O) = CN(C)c1ccc2ccc(C(N)=O)nc2c1	addition of water to the C≡N bond	-1.038	-0.542
CN(C)c1ccc2ccc(C#N)nc2c1 + chlorine (ClCl) = CN(C)c1ccc2c(Cl)cc(C#N)nc2c1 + hydrogen chloride (Cl)	chlorination of the aromatic ring	-1.254	-1.233